**Computed reaction enthalpies from bond strengths (isolated molecules, 298.15 K, bond dissociation enthalpies in kcal/mol, machine-learned potential, ±0.5 kcal/mol)**

O=CCC(=O)OCCO + CCl -> C + O=CC(Cl)C(=O)OCCO; broken H-C in O=CCC(=O)OCCO 93.2, C-Cl in CCl 83.6; formed H-C in C 104.7, C-Cl in O=CC(Cl)C(=O)OCCO 71.4; ΔH 176.8 - 176.1 = 0.7 kcal/mol